# Geometry of C=CC(=O)C(=O)OC(C)=O, C6H6O4, computed (isolated molecules, Å, at the energy minimum)

16
C=CC(=O)C(=O)OC(C)=O
C -2.2498 2.3380 0.5325
C -1.1231 1.8094 1.0146
C -0.7143 0.4525 0.6091
O -1.3587 -0.2924 -0.0932
C 0.6012 -0.0510 1.2201
O 1.0074 0.3257 2.2756
O 1.1867 -1.0972 0.5579
C 1.3052 -0.9549 -0.8110
C 1.4674 -2.2812 -1.4700
O 1.3016 0.1234 -1.3276
H -2.8698 1.7693 -0.1467
H -2.5627 3.3347 0.8045
H -0.4741 2.3425 1.6929
H 2.2252 -2.8635 -0.9517
H 1.7353 -2.1384 -2.5101
H 0.5224 -2.8171 -1.3970

Rotational constants (GHz): 2.403, 0.959, 0.800